# Vibrations, calculated (isolated molecules, harmonic)

## CN(/C=C/C#N)COC(F)(F)F, C6H7F3N2O

Vibrational wavenumbers, cm⁻¹: 28, 42, 80, 122, 129, 151, 208, 223, 283, 295, 364, 427, 443, 489, 515, 547, 576, 601, 640, 711, 782, 839, 897, 971, 1028, 1040, 1083, 1120, 1153, 1200, 1222, 1270, 1298, 1311, 1333, 1399, 1436, 1450, 1471, 1494, 1514, 1530, 1696, 2271, 3031, 3102, 3103, 3149, 3168, 3194, 3224
Zero-point energy: 357 kJ/mol
Entropy at 298.15 K (vibrations below 60 cm^-1 counted as 60): 454.4 J/(mol K)
Rotational constants (GHz): 1.494, 0.555, 0.468

## CN(/C=C/C#N)Cc1ccc(F)cc1, C11H11FN2

Vibrational wavenumbers, cm⁻¹: 20, 29, 74, 118, 128, 155, 191, 208, 279, 296, 330, 364, 393, 421, 425, 495, 514, 523, 547, 610, 648, 712, 759, 768, 834, 842, 856, 896, 954, 976, 982, 1000, 1034, 1045, 1112, 1117, 1147, 1179, 1223, 1239, 1253, 1269, 1313, 1322, 1326, 1380, 1385, 1437, 1451, 1467, 1490, 1495, 1522, 1554, 1645, 1660, 1684, 2262, 3011, 3040, 3088, 3089, 3139, 3177, 3181, 3181, 3217, 3217, 3220
Zero-point energy: 520 kJ/mol
Entropy at 298.15 K (vibrations below 60 cm^-1 counted as 60): 476.3 J/(mol K)
Rotational constants (GHz): 1.440, 0.302, 0.268

## CN(/C=C\C#N)Cc1ccc(F)cc1, C11H11FN2

Vibrational wavenumbers, cm⁻¹: 30, 47, 68, 80, 121, 141, 186, 219, 256, 330, 357, 396, 420, 424, 442, 454, 492, 560, 583, 646, 678, 717, 760, 780, 825, 835, 855, 872, 951, 963, 973, 983, 987, 1035, 1108, 1117, 1153, 1180, 1186, 1231, 1243, 1268, 1308, 1327, 1349, 1385, 1426, 1451, 1462, 1484, 1489, 1502, 1536, 1554, 1644, 1658, 1682, 2246, 3025, 3048, 3088, 3142, 3154, 3173, 3180, 3199, 3216, 3218, 3222
Zero-point energy: 521 kJ/mol
Entropy at 298.15 K (vibrations below 60 cm^-1 counted as 60): 477.7 J/(mol K)
Rotational constants (GHz): 1.156, 0.423, 0.343

## CN(/C=C\C(=O)O)CC(N)=O, C6H10N2O3

Vibrational wavenumbers, cm⁻¹: 55, 79, 91, 102, 173, 223, 273, 291, 320, 362, 387, 428, 470, 514, 536, 569, 592, 615, 728, 744, 775, 810, 854, 862, 946, 975, 1007, 1099, 1112, 1161, 1168, 1193, 1260, 1289, 1348, 1358, 1386, 1435, 1459, 1469, 1491, 1499, 1536, 1635, 1664, 1737, 1766, 3040, 3060, 3114, 3119, 3134, 3136, 3226, 3510, 3694, 3779
Zero-point energy: 447 kJ/mol
Entropy at 298.15 K (vibrations below 60 cm^-1 counted as 60): 435.0 J/(mol K)
Rotational constants (GHz): 2.286, 0.636, 0.584

## CN(/C=C\C(=O)O)CC1CCC1, C9H15NO2

Vibrational wavenumbers, cm⁻¹: 33, 43, 56, 84, 128, 163, 209, 240, 248, 292, 317, 361, 404, 458, 508, 585, 603, 666, 739, 765, 779, 804, 822, 833, 889, 916, 932, 953, 957, 977, 984, 1058, 1097, 1103, 1147, 1151, 1159, 1187, 1210, 1248, 1258, 1264, 1276, 1283, 1294, 1306, 1334, 1364, 1400, 1444, 1464, 1483, 1487, 1490, 1492, 1497, 1517, 1537, 1666, 1760, 3017, 3042, 3057, 3063, 3067, 3075, 3085, 3112, 3120, 3125, 3136, 3137, 3141, 3218, 3784
Zero-point energy: 616 kJ/mol
Entropy at 298.15 K (vibrations below 60 cm^-1 counted as 60): 465.1 J/(mol K)
Rotational constants (GHz): 2.059, 0.437, 0.420